Computed geometry of CC#CCCS(C)(=O)=O, C6H10O2S (isolated molecules, Å, at the energy minimum)

Rotational constants (GHz): 2.721, 0.755, 0.683

19
C6H10O2S
H 1.4036 0.3439 1.8019
H 2.7493 -0.4573 -2.0132
H 2.2946 0.9097 -3.0298
C -1.4098 0.8427 0.8453
C 0.7107 0.0742 -1.9176
H -2.1009 -0.6463 -0.5306
S -0.8331 -0.3602 2.0260
C -1.5841 0.3127 -0.5761
H 1.2198 -1.3279 2.4009
H -0.7431 1.7020 0.8971
H -2.2334 1.0040 -1.1144
C -0.3286 0.1733 -1.3136
C 1.9652 -0.0567 -2.6534
O -0.9292 0.2546 3.3182
H -2.3737 1.1285 1.2680
H 1.8435 -0.7289 -3.5003
O -1.5175 -1.5937 1.7621
H 0.9882 -0.9767 0.6591
C 0.8786 -0.5979 1.6703